Conformers of NCc1ncccc1-c1ccccc1 (calculated, isolated molecules, atoms numbered as in the SMILES, hydrogens last, ±0.4 kJ/mol)

| conformer | shape | ΔE (kJ/mol) |
| --- | --- | --- |
| 1 | H15-N1-C2-C3 47°; N1-C2-C3-N4 -33°; C7-C8-C9-C10 50° | 0.00 |
| 2 | H15-N1-C2-C3 166°; N1-C2-C3-N4 -40°; C7-C8-C9-C10 53° | 2.49 |
| 3 | H15-N1-C2-C3 55°; N1-C2-C3-N4 -106°; C7-C8-C9-C10 61° | 2.77 |
| 4 | H15-N1-C2-C3 -75°; N1-C2-C3-N4 -117°; C7-C8-C9-C10 -118° | 8.26 |